Electron affinities of radicals, calculated (gas phase, 298.15 K, machine-learned potential, ±2 kJ/mol)

| radical | anion | electron affinity (kJ/mol) |
| --- | --- | --- |
| CC#CC=C[C](C=O)[Si](C)(C)C | CC#CC=C[C-](C=O)[Si](C)(C)C | 216 |
| [CH2]C(=O)C(C=O)C=CC(C)(C)C | [CH2-]C(=O)C(C=O)C=CC(C)(C)C | 230 |
| CC(=O)[C](C=O)C=CC(C)(C)C | CC(=O)[C-](C=O)C=CC(C)(C)C | 250 |
| [CH2]C(=O)C=CC(C=O)C(C)(C)C | [CH2-]C(=O)C=CC(C=O)C(C)(C)C | 221 |
| CC(=O)C=C[C](C=O)C(C)(C)C | CC(=O)C=C[C-](C=O)C(C)(C)C | 249 |
| [CH2]C(=O)C=CC(C=O)c1ccc(Cl)cc1 | [CH2-]C(=O)C=CC(C=O)c1ccc(Cl)cc1 | 245 |
| CC(=O)C=C[C](C=O)c1ccc(Cl)cc1 | CC(=O)C=C[C-](C=O)c1ccc(Cl)cc1 | 278 |